## Tautomeric equilibria (calculated, gas phase, 298.15 K, ±1.5 kJ/mol)

tautomer A,tautomer B,ΔH (A to B) (kJ/mol),ΔG (A to B) (kJ/mol)
OB(O)C1=C(O)OCC1,O=C1OCCC1B(O)O,-73.5,-72.6
OC1=C(C(F)F)CCO1,O=C1OCCC1C(F)F,-92.2,-88.8
OC1=C(CCl)CCO1,O=C1OCCC1CCl,-94.2,-91.0
OC1=C(CF)CCO1,O=C1OCCC1CF,-94.6,-92.1
OCC1=C(O)OCC1,O=C1OCCC1CO,-105.0,-100.3
OC1=CCOC1O,O=C1OCCC1O,-93.2,-91.8
OC1=C(O)OCC1,O=C1OCCC1O,-115.2,-111.9
O=C1CCOC1O,O=C1OCCC1O,-58.3,-56.6